Computed enthalpies of homolysis (gas phase, 298.15 K, some bonds left out, ±2 kJ/mol):

CSCOC(=O)C(C)O:

bond: radicals formed; enthalpy of homolysis (kJ/mol)
- C-S: [CH3] (methyl radical) + CC(O)C(=O)OC[S]; 308.8
- C-S: C[S] + [CH2]OC(=O)C(C)O; 303.6
- C-O: [CH2]SC + CC(O)C([O])=O; 348.5
- C-O: CSC[O] + CC(O)[C]=O; 411.5
- C-C: CSCO[C]=O + C[CH]O; 376.7
- C-C: CSCOC(=O)[CH]O + [CH3] (methyl radical); 319.5
- C-O: C[CH]C(=O)OCSC + [OH] (hydroxyl radical); 374.2
- C-H: [CH2]SCOC(=O)C(C)O + [H] (hydrogen atom); 396.8
- C-H: CS[CH]OC(=O)C(C)O + [H] (hydrogen atom); 402.3
- C-H: CSCOC(=O)[C](C)O + [H] (hydrogen atom); 345.6
- C-H: [CH2]C(O)C(=O)OCSC + [H] (hydrogen atom); 432.9
- O-H: CSCOC(=O)C(C)[O] + [H] (hydrogen atom); 461.3

CSCOC(=O)C(O)O:

- C-S: [CH3] (methyl radical) + O=C(OC[S])C(O)O; 309.5
- C-S: C[S] + [CH2]OC(=O)C(O)O; 303.8
- C-O: CSC[O] + O=[C]C(O)O; 412.0
- C-C: CSCO[C]=O + O[CH]O; 377.7
- C-O: CSCOC(=O)[CH]O + [OH] (hydroxyl radical); 354.3
- C-H: [CH2]SCOC(=O)C(O)O + [H] (hydrogen atom); 400.0
- C-H: CS[CH]OC(=O)C(O)O + [H] (hydrogen atom); 397.2
- C-H: CSCOC(=O)[C](O)O + [H] (hydrogen atom); 350.3
- O-H: CSCOC(=O)C([O])O + [H] (hydrogen atom); 447.2

N#CC(O)C(=O)OCF:

- C-C: [C]#N + O=C([CH]O)OCF; 405.5
- C-O: N#C[CH]C(=O)OCF + [OH] (hydroxyl radical); 343.1
- C-C: N#C[CH]O + O=[C]OCF; 320.7
- C-O: N#CC(O)[C]=O + [O]CF; 402.8
- C-O: N#CC(O)C([O])=O + [CH2]F; 410.6
- C-F: [CH2]OC(=O)C(O)C#N + [F] (fluorine atom); 480.3
- C-H: N#C[C](O)C(=O)OCF + [H] (hydrogen atom); 340.3
- O-H: N#CC([O])C(=O)OCF + [H] (hydrogen atom); 469.6
- C-H: N#CC(O)C(=O)O[CH]F + [H] (hydrogen atom); 430.3

N#CC(O)C(=O)OCN:

- C-C: [C]#N + NCOC(=O)[CH]O; 414.8
- C-O: N#C[CH]C(=O)OCN + [OH] (hydroxyl radical); 346.7
- C-C: N#C[CH]O + NCO[C]=O; 323.6
- C-O: N#CC(O)[C]=O + NC[O]; 432.0
- C-O: N#CC(O)C([O])=O + [CH2]N; 392.4
- C-N: [CH2]OC(=O)C(O)C#N + [NH2] (amino radical); 388.0
- C-H: N#C[C](O)C(=O)OCN + [H] (hydrogen atom); 330.2
- O-H: N#CC([O])C(=O)OCN + [H] (hydrogen atom); 469.5
- C-H: N#CC(O)C(=O)O[CH]N + [H] (hydrogen atom); 409.1
- N-H: N#CC(O)C(=O)OC[NH] + [H] (hydrogen atom); 437.2

N#CC(O)C(=O)OCO:

- C-C: [C]#N + O=C([CH]O)OCO; 407.8
- C-O: N#C[CH]C(=O)OCO + [OH] (hydroxyl radical); 344.2
- C-C: N#C[CH]O + O=[C]OCO; 326.3
- C-O: N#CC(O)[C]=O + [O]CO; 424.1
- C-O: N#CC(O)C([O])=O + [CH2]O; 409.5
- C-O: [CH2]OC(=O)C(O)C#N + [OH] (hydroxyl radical); 423.0
- C-H: N#C[C](O)C(=O)OCO + [H] (hydrogen atom); 339.4
- O-H: N#CC([O])C(=O)OCO + [H] (hydrogen atom); 471.4
- C-H: N#CC(O)C(=O)O[CH]O + [H] (hydrogen atom); 415.5
- O-H: N#CC(O)C(=O)OC[O] + [H] (hydrogen atom); 449.5

N#CCOC(=O)C(O)F:

- C-C: [C]#N + [CH2]OC(=O)C(O)F; 474.6
- C-O: N#CC[O] + O=[C]C(O)F; 421.0
- C-C: N#CCO[C]=O + O[CH]F; 380.3
- C-O: N#CCOC(=O)[CH]F + [OH] (hydroxyl radical); 404.7
- C-F: N#CCOC(=O)[CH]O + [F] (fluorine atom); 422.8
- C-H: N#C[CH]OC(=O)C(O)F + [H] (hydrogen atom); 383.9
- C-H: N#CCOC(=O)[C](O)F + [H] (hydrogen atom); 378.4
- O-H: N#CCOC(=O)C([O])F + [H] (hydrogen atom); 457.4

N#CCOC(=O)C(O)O:

- C-C: [C]#N + [CH2]OC(=O)C(O)O; 476.1
- C-O: N#CC[O] + O=[C]C(O)O; 420.7
- C-C: N#CCO[C]=O + O[CH]O; 383.1
- C-O: N#CCOC(=O)[CH]O + [OH] (hydroxyl radical); 351.5
- C-H: N#C[CH]OC(=O)C(O)O + [H] (hydrogen atom); 381.9
- C-H: N#CCOC(=O)[C](O)O + [H] (hydrogen atom); 347.5
- O-H: N#CCOC(=O)C([O])O + [H] (hydrogen atom); 451.0

NCC(O)C(=O)OCF:

- C-N: [NH2] (amino radical) + [CH2]C(O)C(=O)OCF; 367.9
- C-C: [CH2]N + O=C([CH]O)OCF; 289.1
- C-O: NC[CH]C(=O)OCF + [OH] (hydroxyl radical); 377.5
- C-C: NC[CH]O + O=[C]OCF; 366.7
- C-O: NCC(O)[C]=O + [O]CF; 396.9
- C-O: NCC(O)C([O])=O + [CH2]F; 390.4
- C-F: [CH2]OC(=O)C(O)CN + [F] (fluorine atom); 478.2
- N-H: [NH]CC(O)C(=O)OCF + [H] (hydrogen atom); 422.8
- C-H: N[CH]C(O)C(=O)OCF + [H] (hydrogen atom); 386.1
- C-H: NC[C](O)C(=O)OCF + [H] (hydrogen atom); 348.4
- O-H: NCC([O])C(=O)OCF + [H] (hydrogen atom); 456.6
- C-H: NCC(O)C(=O)O[CH]F + [H] (hydrogen atom); 429.0